Reaction enthalpies from bond strengths, calculated (isolated molecules, 298.15 K, bond dissociation enthalpies in kcal/mol, ±0.5 kcal/mol)

CC(C)(C)C1(C)OCCO1 + chloromethane, CCl -> methane, C + CC(C)(CCl)C1(C)OCCO1; broken H-C in CC(C)(C)C1(C)OCCO1 101.9, C-Cl in chloromethane, CCl 83.6; formed H-C in methane, C 104.7, C-Cl in CC(C)(CCl)C1(C)OCCO1 84.7; ΔH 185.5 - 189.4 = -3.9 kcal/mol

CC(C)C1(C)OCCO1 + chloromethane, CCl -> methane, C + CC(C)(Cl)C1(C)OCCO1; broken H-C in CC(C)C1(C)OCCO1 97.1, C-Cl in chloromethane, CCl 83.6; formed H-C in methane, C 104.7, C-Cl in CC(C)(Cl)C1(C)OCCO1 83.3; ΔH 180.7 - 188.0 = -7.3 kcal/mol

CC1(Br)OCCO1 + hydrogen sulfide, S -> CC1(S)OCCO1 + hydrogen bromide, Br; broken C-Br in CC1(Br)OCCO1 70.9, S-H in hydrogen sulfide, S 90.9; formed C-S in CC1(S)OCCO1 71.2, Br-H in hydrogen bromide, Br 87.2; ΔH 161.8 - 158.4 = 3.4 kcal/mol

CC1(C(=O)O)OCCO1 + water, O -> O=C(O)O + CC1OCCO1; broken C-C in CC1(C(=O)O)OCCO1 83.7, O-H in water, O 118.6; formed C-O in O=C(O)O 111.2, C-H in CC1OCCO1 93.4; ΔH 202.3 - 204.6 = -2.3 kcal/mol

CC1(C(F)(F)F)OCCO1 + chloromethane, CCl -> fluoromethane, CF + CC1(C(F)(F)Cl)OCCO1; broken F-C in CC1(C(F)(F)F)OCCO1 127.2, C-Cl in chloromethane, CCl 83.6; formed F-C in fluoromethane, CF 110.3, C-Cl in CC1(C(F)(F)Cl)OCCO1 86.3; ΔH 210.8 - 196.6 = 14.2 kcal/mol

CC1(C(F)F)OCCO1 + water, O -> CC1(O)OCCO1 + FCF; broken C-C in CC1(C(F)F)OCCO1 88.7, O-H in water, O 118.6; formed C-O in CC1(O)OCCO1 101.6, C-H in FCF 101.6; ΔH 207.3 - 203.2 = 4.1 kcal/mol

CC1(CC(=O)O)OCCO1 + bromine, BrBr -> CC1(Br)OCCO1 + O=C(O)CBr; broken C-C in CC1(CC(=O)O)OCCO1 80.9, Br-Br in bromine, BrBr 46.0; formed C-Br in CC1(Br)OCCO1 70.9, C-Br in O=C(O)CBr 62.0; ΔH 126.9 - 132.9 = -6.0 kcal/mol

CC1(Cc2ccccc2)OCCO1 + chlorine, ClCl -> CC1(CCl)OCCO1 + chlorobenzene, Clc1ccccc1; broken C-C in CC1(Cc2ccccc2)OCCO1 106.5, Cl-Cl in chlorine, ClCl 57.8; formed C-Cl in CC1(CCl)OCCO1 85.8, C-Cl in chlorobenzene, Clc1ccccc1 96.9; ΔH 164.3 - 182.7 = -18.4 kcal/mol